Geometry and vibrations, computed (isolated molecules, Å, at the energy minimum)

COOCNC(C)=O, C4H9NO3

17
COOCNC(C)=O
C -2.388 0.778 -1.070
O -2.197 -0.145 -0.018
O -1.448 0.599 0.990
C -0.531 -0.337 1.509
N 0.490 -0.714 0.582
C 1.642 0.018 0.459
C 2.521 -0.365 -0.705
O 1.931 0.910 1.231
H -2.930 1.655 -0.720
H -1.434 1.080 -1.501
H -2.984 0.243 -1.806
H -0.068 0.177 2.346
H -1.071 -1.223 1.837
H 0.249 -1.362 -0.144
H 2.276 0.279 -1.549
H 2.385 -1.401 -1.008
H 3.557 -0.191 -0.433

Frequencies (harmonic, cm-1): 19, 46, 62, 85, 130, 224, 266, 341, 404, 464, 482, 581, 607, 685, 811, 873, 998, 1038, 1059, 1069, 1109, 1159, 1185, 1226, 1273, 1339, 1402, 1417, 1456, 1468, 1476, 1478, 1496, 1523, 1545, 1770, 3033, 3055, 3081, 3112, 3130, 3141, 3161, 3166, 3661
Zero-point energy: 365 kJ/mol
Entropy at 298.15 K (vibrations below 60 cm^-1 counted as 60): 412.0 J/(mol K)
Rotational constants (GHz): 3.672, 1.132, 1.015

COOCS(C)(=O)=O, C3H8O4S

16
COOCS(C)(=O)=O
C 2.137 0.910 0.508
O 1.464 -0.339 0.467
O 1.262 -0.595 -0.955
C -0.020 -1.118 -1.058
S -1.344 0.066 -0.720
C -1.625 -0.014 1.021
O -0.868 1.379 -1.040
O -2.502 -0.479 -1.370
H 1.513 1.692 0.080
H 2.312 1.087 1.567
H 3.088 0.845 -0.017
H -0.173 -1.991 -0.421
H -0.159 -1.383 -2.105
H -1.912 -1.027 1.288
H -2.447 0.672 1.210
H -0.725 0.296 1.542

Frequencies (harmonic, cm-1): 52, 80, 136, 187, 209, 226, 257, 316, 348, 396, 464, 482, 556, 701, 766, 811, 951, 976, 999, 1046, 1119, 1173, 1190, 1216, 1281, 1331, 1354, 1382, 1439, 1456, 1457, 1466, 1477, 1526, 3042, 3050, 3067, 3133, 3136, 3147, 3168, 3194
Zero-point energy: 322 kJ/mol
Entropy at 298.15 K (vibrations below 60 cm^-1 counted as 60): 399.6 J/(mol K)
Rotational constants (GHz): 3.163, 1.230, 1.149

COOCc1ccc(C#N)cc1, C9H9NO2

21
COOCc1ccc(C#N)cc1
C 1.414 2.304 0.907
O 1.185 1.409 1.977
O -0.252 1.431 2.202
C -0.669 0.080 2.080
C -0.551 -0.428 0.671
C -1.444 0.013 -0.306
C -1.320 -0.409 -1.620
C -0.287 -1.284 -1.967
C -0.147 -1.722 -3.326
N -0.028 -2.075 -4.422
C 0.610 -1.733 -0.998
C 0.473 -1.302 0.315
H 2.496 2.328 0.794
H 1.046 3.299 1.152
H 0.949 1.946 -0.012
H -0.096 -0.542 2.770
H -1.710 0.106 2.404
H -2.237 0.696 -0.033
H -2.011 -0.071 -2.378
H 1.405 -2.409 -1.277
H 1.171 -1.638 1.068

Frequencies (harmonic, cm-1): 26, 47, 87, 106, 144, 181, 226, 271, 353, 397, 407, 423, 454, 533, 548, 586, 655, 703, 761, 807, 835, 856, 869, 975, 991, 1005, 1039, 1046, 1065, 1130, 1183, 1198, 1214, 1218, 1239, 1279, 1321, 1348, 1385, 1443, 1455, 1477, 1485, 1519, 1548, 1616, 1661, 2281, 3032, 3049, 3108, 3114, 3139, 3185, 3191, 3210, 3212
Zero-point energy: 428 kJ/mol
Entropy at 298.15 K (vibrations below 60 cm^-1 counted as 60): 441.5 J/(mol K)
Rotational constants (GHz): 2.175, 0.484, 0.466

COOCc1ccc(C(F)(F)F)cc1, C9H9F3O2

23
COOCc1ccc(C(F)(F)F)cc1
C -0.979 -0.663 -2.856
O -0.322 -1.827 -2.393
O -1.189 -2.379 -1.363
C -0.382 -2.456 -0.198
C -0.026 -1.100 0.342
C -1.000 -0.327 0.975
C -0.704 0.949 1.430
C 0.580 1.459 1.253
C 0.912 2.820 1.788
F -0.128 3.657 1.701
F 1.933 3.382 1.134
F 1.260 2.770 3.082
C 1.561 0.699 0.629
C 1.252 -0.579 0.174
H -0.350 -0.294 -3.664
H -1.053 0.086 -2.067
H -1.969 -0.906 -3.238
H 0.513 -3.042 -0.412
H -1.009 -3.007 0.504
H -1.999 -0.725 1.099
H -1.460 1.548 1.915
H 2.552 1.105 0.491
H 2.006 -1.170 -0.326

Frequencies (harmonic, cm-1): 8, 30, 44, 85, 103, 151, 188, 228, 254, 311, 346, 385, 407, 418, 450, 481, 539, 584, 600, 645, 653, 748, 778, 807, 835, 858, 871, 976, 993, 1004, 1037, 1045, 1065, 1090, 1130, 1178, 1184, 1204, 1206, 1214, 1240, 1280, 1338, 1350, 1358, 1385, 1449, 1455, 1477, 1485, 1519, 1560, 1633, 1670, 3032, 3049, 3107, 3113, 3138, 3184, 3190, 3209, 3213
Zero-point energy: 446 kJ/mol
Entropy at 298.15 K (vibrations below 60 cm^-1 counted as 60): 478.3 J/(mol K)
Rotational constants (GHz): 1.579, 0.321, 0.313

COOCc1ccc(C)cc1, C9H12O2

23
COOCc1ccc(C)cc1
C 1.244 -2.768 -0.123
O 2.034 -2.017 -1.023
O 1.169 -1.726 -2.155
C 1.093 -0.307 -2.224
C 0.345 0.293 -1.070
C -1.042 0.170 -0.991
C -1.735 0.672 0.102
C -1.063 1.312 1.145
C -1.811 1.824 2.344
C 0.321 1.443 1.056
C 1.018 0.937 -0.037
H 0.417 -2.173 0.265
H 1.923 -3.038 0.683
H 0.865 -3.669 -0.605
H 2.102 0.104 -2.294
H 0.573 -0.135 -3.167
H -1.579 -0.327 -1.788
H -2.812 0.570 0.147
H -2.823 2.123 2.078
H -1.886 1.052 3.111
H -1.305 2.680 2.786
H 0.860 1.944 1.849
H 2.094 1.037 -0.086

Frequencies (harmonic, cm-1): 16, 34, 55, 102, 124, 196, 226, 292, 333, 384, 413, 425, 456, 482, 593, 651, 724, 758, 809, 831, 854, 860, 962, 985, 990, 1014, 1037, 1045, 1064, 1065, 1131, 1184, 1201, 1215, 1235, 1248, 1278, 1328, 1349, 1382, 1418, 1444, 1455, 1477, 1483, 1497, 1502, 1519, 1557, 1626, 1666, 3030, 3039, 3046, 3103, 3106, 3111, 3128, 3135, 3167, 3170, 3183, 3188
Zero-point energy: 505 kJ/mol
Entropy at 298.15 K (vibrations below 60 cm^-1 counted as 60): 441.2 J/(mol K)
Rotational constants (GHz): 2.253, 0.635, 0.608

COOCc1ccc(Cl)cc1, C8H9ClO2

20
COOCc1ccc(Cl)cc1
C 1.202 -2.385 0.292
O 0.705 -2.188 -1.018
O -0.742 -2.132 -0.882
C -1.121 -0.866 -1.404
C -0.659 0.275 -0.546
C 0.423 1.062 -0.927
C 0.888 2.084 -0.106
C 0.258 2.309 1.110
Cl 0.832 3.572 2.145
C -0.827 1.539 1.512
C -1.279 0.526 0.678
H 2.277 -2.494 0.166
H 0.787 -3.294 0.727
H 0.983 -1.528 0.929
H -2.209 -0.925 -1.432
H -0.744 -0.768 -2.423
H 0.916 0.868 -1.870
H 1.729 2.695 -0.398
H -1.304 1.736 2.461
H -2.117 -0.084 0.987

Frequencies (harmonic, cm-1): 31, 49, 96, 114, 184, 224, 267, 321, 369, 386, 414, 451, 471, 561, 642, 671, 741, 803, 825, 843, 861, 963, 983, 1001, 1034, 1042, 1064, 1119, 1125, 1184, 1196, 1214, 1239, 1278, 1314, 1341, 1383, 1439, 1455, 1477, 1484, 1519, 1532, 1624, 1648, 3031, 3048, 3106, 3112, 3137, 3182, 3188, 3213, 3214
Zero-point energy: 408 kJ/mol
Entropy at 298.15 K (vibrations below 60 cm^-1 counted as 60): 430.3 J/(mol K)
Rotational constants (GHz): 2.194, 0.465, 0.448